Enthalpies of homolysis (computed, gas phase, 298.15 K, some bonds left out, ±0.02 eV):

CC(=O)NC=CC1CC1P(C)C

{"bond": "C-C", "radicals_formed": "[CH3] + CP(C)C1CC1C=CN[C]=O", "enthalpy_of_homolysis_ev": 3.894}
{"bond": "C-N", "radicals_formed": "C[C]=O + CP(C)C1CC1C=C[NH]", "enthalpy_of_homolysis_ev": 3.537}
{"bond": "C-N", "radicals_formed": "CC([NH])=O + [CH]=CC1CC1P(C)C", "enthalpy_of_homolysis_ev": 4.827}
{"bond": "C-C", "radicals_formed": "[CH]=CNC(C)=O + CP(C)C1[CH]C1", "enthalpy_of_homolysis_ev": 4.874}
{"bond": "C-P", "radicals_formed": "CC(=O)NC=CC1[CH]C1 + C[P]C", "enthalpy_of_homolysis_ev": 3.628}
{"bond": "C-P", "radicals_formed": "C[P]C1CC1C=CNC(C)=O + [CH3]", "enthalpy_of_homolysis_ev": 3.216}
{"bond": "C-H", "radicals_formed": "[CH2]C(=O)NC=CC1CC1P(C)C + [H]", "enthalpy_of_homolysis_ev": 4.269}
{"bond": "N-H", "radicals_formed": "CC(=O)[N]C=CC1CC1P(C)C + [H]", "enthalpy_of_homolysis_ev": 4.008}
{"bond": "C-H", "radicals_formed": "CC(=O)N[C]=CC1CC1P(C)C + [H]", "enthalpy_of_homolysis_ev": 4.764}
{"bond": "C-H", "radicals_formed": "CC(=O)NC=[C]C1CC1P(C)C + [H]", "enthalpy_of_homolysis_ev": 4.715}
{"bond": "C-H", "radicals_formed": "CC(=O)NC=C[C]1CC1P(C)C + [H]", "enthalpy_of_homolysis_ev": 3.948}
{"bond": "C-H", "radicals_formed": "CC(=O)NC=CC1[CH]C1P(C)C + [H]", "enthalpy_of_homolysis_ev": 4.773}
{"bond": "C-H", "radicals_formed": "CC(=O)NC=CC1C[C]1P(C)C + [H]", "enthalpy_of_homolysis_ev": 4.385}
{"bond": "C-H", "radicals_formed": "[CH2]P(C)C1CC1C=CNC(C)=O + [H]", "enthalpy_of_homolysis_ev": 4.284}

CC(=O)NC=CC1CC1c1ccccc1

{"bond": "C-C", "radicals_formed": "[CH3] + O=[C]NC=CC1CC1c1ccccc1", "enthalpy_of_homolysis_ev": 3.959}
{"bond": "C-N", "radicals_formed": "C[C]=O + [NH]C=CC1CC1c1ccccc1", "enthalpy_of_homolysis_ev": 3.552}
{"bond": "C-N", "radicals_formed": "CC([NH])=O + [CH]=CC1CC1c1ccccc1", "enthalpy_of_homolysis_ev": 4.899}
{"bond": "C-C", "radicals_formed": "[CH]=CNC(C)=O + [CH]1CC1c1ccccc1", "enthalpy_of_homolysis_ev": 4.905}
{"bond": "C-C", "radicals_formed": "CC(=O)NC=CC1[CH]C1 + [c]1ccccc1", "enthalpy_of_homolysis_ev": 4.946}
{"bond": "C-H", "radicals_formed": "[CH2]C(=O)NC=CC1CC1c1ccccc1 + [H]", "enthalpy_of_homolysis_ev": 4.315}
{"bond": "N-H", "radicals_formed": "CC(=O)[N]C=CC1CC1c1ccccc1 + [H]", "enthalpy_of_homolysis_ev": 4.021}
{"bond": "C-H", "radicals_formed": "CC(=O)N[C]=CC1CC1c1ccccc1 + [H]", "enthalpy_of_homolysis_ev": 4.932}
{"bond": "C-H", "radicals_formed": "CC(=O)NC=[C]C1CC1c1ccccc1 + [H]", "enthalpy_of_homolysis_ev": 4.776}
{"bond": "C-H", "radicals_formed": "CC(=O)NC=C[C]1CC1c1ccccc1 + [H]", "enthalpy_of_homolysis_ev": 4.130}
{"bond": "C-H", "radicals_formed": "CC(=O)NC=CC1[CH]C1c1ccccc1 + [H]", "enthalpy_of_homolysis_ev": 4.777}
{"bond": "C-H", "radicals_formed": "CC(=O)NC=CC1C[C]1c1ccccc1 + [H]", "enthalpy_of_homolysis_ev": 4.301}
{"bond": "C-H", "radicals_formed": "CC(=O)NC=CC1CC1c1[c]cccc1 + [H]", "enthalpy_of_homolysis_ev": 4.984}
{"bond": "C-H", "radicals_formed": "CC(=O)NC=CC1CC1c1cc[c]cc1 + [H]", "enthalpy_of_homolysis_ev": 4.995}

CC(=O)OC=CC1CC1C(=O)O

{"bond": "C-C", "radicals_formed": "[CH3] + O=[C]OC=CC1CC1C(=O)O", "enthalpy_of_homolysis_ev": 4.170}
{"bond": "C-O", "radicals_formed": "C[C]=O + [O]C=CC1CC1C(=O)O", "enthalpy_of_homolysis_ev": 3.137}
{"bond": "C-O", "radicals_formed": "CC([O])=O + [CH]=CC1CC1C(=O)O", "enthalpy_of_homolysis_ev": 4.390}
{"bond": "C-C", "radicals_formed": "[CH]=COC(C)=O + O=C(O)C1[CH]C1", "enthalpy_of_homolysis_ev": 4.955}
{"bond": "C-C", "radicals_formed": "CC(=O)OC=CC1[CH]C1 + O=[C]O", "enthalpy_of_homolysis_ev": 4.539}
{"bond": "C-O", "radicals_formed": "CC(=O)OC=CC1CC1[C]=O + [OH]", "enthalpy_of_homolysis_ev": 4.778}
{"bond": "C-H", "radicals_formed": "[CH2]C(=O)OC=CC1CC1C(=O)O + [H]", "enthalpy_of_homolysis_ev": 4.305}
{"bond": "C-H", "radicals_formed": "CC(=O)O[C]=CC1CC1C(=O)O + [H]", "enthalpy_of_homolysis_ev": 4.930}
{"bond": "C-H", "radicals_formed": "CC(=O)OC=[C]C1CC1C(=O)O + [H]", "enthalpy_of_homolysis_ev": 4.811}
{"bond": "C-H", "radicals_formed": "CC(=O)OC=C[C]1CC1C(=O)O + [H]", "enthalpy_of_homolysis_ev": 4.212}
{"bond": "C-H", "radicals_formed": "CC(=O)OC=CC1[CH]C1C(=O)O + [H]", "enthalpy_of_homolysis_ev": 4.785}
{"bond": "C-H", "radicals_formed": "CC(=O)OC=CC1C[C]1C(=O)O + [H]", "enthalpy_of_homolysis_ev": 4.735}
{"bond": "O-H", "radicals_formed": "CC(=O)OC=CC1CC1C([O])=O + [H]", "enthalpy_of_homolysis_ev": 4.789}

CC(=O)OC=CC1CC1[N+](=O)[O-]

{"bond": "C-C", "radicals_formed": "[CH3] + O=[C]OC=CC1CC1[N+](=O)[O-]", "enthalpy_of_homolysis_ev": 4.196}
{"bond": "C-O", "radicals_formed": "C[C]=O + [O]C=CC1CC1[N+](=O)[O-]", "enthalpy_of_homolysis_ev": 3.106}
{"bond": "C-O", "radicals_formed": "CC([O])=O + [CH]=CC1CC1[N+](=O)[O-]", "enthalpy_of_homolysis_ev": 4.402}
{"bond": "C-C", "radicals_formed": "[CH]=COC(C)=O + O=[N+]([O-])C1[CH]C1", "enthalpy_of_homolysis_ev": 4.924}
{"bond": "C-H", "radicals_formed": "[CH2]C(=O)OC=CC1CC1[N+](=O)[O-] + [H]", "enthalpy_of_homolysis_ev": 4.321}
{"bond": "C-H", "radicals_formed": "CC(=O)O[C]=CC1CC1[N+](=O)[O-] + [H]", "enthalpy_of_homolysis_ev": 4.913}
{"bond": "C-H", "radicals_formed": "CC(=O)OC=[C]C1CC1[N+](=O)[O-] + [H]", "enthalpy_of_homolysis_ev": 4.811}
{"bond": "C-H", "radicals_formed": "CC(=O)OC=C[C]1CC1[N+](=O)[O-] + [H]", "enthalpy_of_homolysis_ev": 4.173}
{"bond": "C-H", "radicals_formed": "CC(=O)OC=CC1[CH]C1[N+](=O)[O-] + [H]", "enthalpy_of_homolysis_ev": 4.775}
{"bond": "C-H", "radicals_formed": "CC(=O)OC=CC1C[C]1[N+](=O)[O-] + [H]", "enthalpy_of_homolysis_ev": 4.812}
{"bond": "C-N", "radicals_formed": "CC(=O)OC=CC1[CH]C1 + O=[N+][O-]", "enthalpy_of_homolysis_ev": 3.085}

CC(C)(C)C=CC1CC1c1cccs1

{"bond": "C-C", "radicals_formed": "[CH3] + C[C](C)C=CC1CC1c1cccs1", "enthalpy_of_homolysis_ev": 3.148}
{"bond": "C-C", "radicals_formed": "C[C](C)C + [CH]=CC1CC1c1cccs1", "enthalpy_of_homolysis_ev": 4.321}
{"bond": "C-C", "radicals_formed": "[CH]=CC(C)(C)C + [CH]1CC1c1cccs1", "enthalpy_of_homolysis_ev": 4.811}
{"bond": "C-C", "radicals_formed": "CC(C)(C)C=CC1[CH]C1 + [c]1cccs1", "enthalpy_of_homolysis_ev": 5.133}
{"bond": "C-H", "radicals_formed": "[CH2]C(C)(C)C=CC1CC1c1cccs1 + [H]", "enthalpy_of_homolysis_ev": 4.436}
{"bond": "C-H", "radicals_formed": "CC(C)(C)[C]=CC1CC1c1cccs1 + [H]", "enthalpy_of_homolysis_ev": 4.712}
{"bond": "C-H", "radicals_formed": "CC(C)(C)C=[C]C1CC1c1cccs1 + [H]", "enthalpy_of_homolysis_ev": 4.655}
{"bond": "C-H", "radicals_formed": "CC(C)(C)C=C[C]1CC1c1cccs1 + [H]", "enthalpy_of_homolysis_ev": 4.155}
{"bond": "C-H", "radicals_formed": "CC(C)(C)C=CC1[CH]C1c1cccs1 + [H]", "enthalpy_of_homolysis_ev": 4.700}
{"bond": "C-H", "radicals_formed": "CC(C)(C)C=CC1C[C]1c1cccs1 + [H]", "enthalpy_of_homolysis_ev": 4.117}
{"bond": "C-H", "radicals_formed": "CC(C)(C)C=CC1CC1c1[c]ccs1 + [H]", "enthalpy_of_homolysis_ev": 5.001}
{"bond": "C-H", "radicals_formed": "CC(C)(C)C=CC1CC1c1c[c]cs1 + [H]", "enthalpy_of_homolysis_ev": 4.994}
{"bond": "C-H", "radicals_formed": "CC(C)(C)C=CC1CC1c1cc[c]s1 + [H]", "enthalpy_of_homolysis_ev": 5.084}

CC(C)C1CC1C=CC#N

{"bond": "C-C", "radicals_formed": "[CH3] + C[CH]C1CC1C=CC#N", "enthalpy_of_homolysis_ev": 3.801}
{"bond": "C-C", "radicals_formed": "C[CH]C + N#CC=CC1[CH]C1", "enthalpy_of_homolysis_ev": 4.280}
{"bond": "C-C", "radicals_formed": "CC(C)C1[CH]C1 + [CH]=CC#N", "enthalpy_of_homolysis_ev": 5.053}
{"bond": "C-C", "radicals_formed": "[CH]=CC1CC1C(C)C + [C]#N", "enthalpy_of_homolysis_ev": 5.893}
{"bond": "C-H", "radicals_formed": "[CH2]C(C)C1CC1C=CC#N + [H]", "enthalpy_of_homolysis_ev": 4.476}
{"bond": "C-H", "radicals_formed": "C[C](C)C1CC1C=CC#N + [H]", "enthalpy_of_homolysis_ev": 4.223}
{"bond": "C-H", "radicals_formed": "CC(C)[C]1CC1C=CC#N + [H]", "enthalpy_of_homolysis_ev": 4.631}
{"bond": "C-H", "radicals_formed": "CC(C)C1[CH]C1C=CC#N + [H]", "enthalpy_of_homolysis_ev": 4.770}
{"bond": "C-H", "radicals_formed": "CC(C)C1C[C]1C=CC#N + [H]", "enthalpy_of_homolysis_ev": 4.084}
{"bond": "C-H", "radicals_formed": "CC(C)C1CC1[C]=CC#N + [H]", "enthalpy_of_homolysis_ev": 4.762}
{"bond": "C-H", "radicals_formed": "CC(C)C1CC1C=[C]C#N + [H]", "enthalpy_of_homolysis_ev": 4.726}

CC(C)C=CC1CC1CF

{"bond": "C-C", "radicals_formed": "[CH3] + C[CH]C=CC1CC1CF", "enthalpy_of_homolysis_ev": 3.198}
{"bond": "C-C", "radicals_formed": "C[CH]C + [CH]=CC1CC1CF", "enthalpy_of_homolysis_ev": 4.379}
{"bond": "C-C", "radicals_formed": "[CH]=CC(C)C + FCC1[CH]C1", "enthalpy_of_homolysis_ev": 4.828}
{"bond": "C-C", "radicals_formed": "CC(C)C=CC1[CH]C1 + [CH2]F", "enthalpy_of_homolysis_ev": 4.422}
{"bond": "C-F", "radicals_formed": "[CH2]C1CC1C=CC(C)C + [F]", "enthalpy_of_homolysis_ev": 4.758}
{"bond": "C-H", "radicals_formed": "[CH2]C(C)C=CC1CC1CF + [H]", "enthalpy_of_homolysis_ev": 4.422}
{"bond": "C-H", "radicals_formed": "C[C](C)C=CC1CC1CF + [H]", "enthalpy_of_homolysis_ev": 3.617}
{"bond": "C-H", "radicals_formed": "CC(C)[C]=CC1CC1CF + [H]", "enthalpy_of_homolysis_ev": 4.723}
{"bond": "C-H", "radicals_formed": "CC(C)C=[C]C1CC1CF + [H]", "enthalpy_of_homolysis_ev": 4.685}
{"bond": "C-H", "radicals_formed": "CC(C)C=C[C]1CC1CF + [H]", "enthalpy_of_homolysis_ev": 4.180}
{"bond": "C-H", "radicals_formed": "CC(C)C=CC1[CH]C1CF + [H]", "enthalpy_of_homolysis_ev": 4.764}
{"bond": "C-H", "radicals_formed": "CC(C)C=CC1C[C]1CF + [H]", "enthalpy_of_homolysis_ev": 4.689}
{"bond": "C-H", "radicals_formed": "CC(C)C=CC1CC1[CH]F + [H]", "enthalpy_of_homolysis_ev": 4.304}

CC1CC1C=CC#N

{"bond": "C-C", "radicals_formed": "[CH3] + N#CC=CC1[CH]C1", "enthalpy_of_homolysis_ev": 4.273}
{"bond": "C-C", "radicals_formed": "CC1[CH]C1 + [CH]=CC#N", "enthalpy_of_homolysis_ev": 4.987}
{"bond": "C-C", "radicals_formed": "[CH]=CC1CC1C + [C]#N", "enthalpy_of_homolysis_ev": 5.852}
{"bond": "C-H", "radicals_formed": "[CH2]C1CC1C=CC#N + [H]", "enthalpy_of_homolysis_ev": 4.272}
{"bond": "C-H", "radicals_formed": "C[C]1CC1C=CC#N + [H]", "enthalpy_of_homolysis_ev": 4.559}
{"bond": "C-H", "radicals_formed": "CC1[CH]C1C=CC#N + [H]", "enthalpy_of_homolysis_ev": 4.755}
{"bond": "C-H", "radicals_formed": "CC1C[C]1C=CC#N + [H]", "enthalpy_of_homolysis_ev": 4.026}
{"bond": "C-H", "radicals_formed": "CC1CC1[C]=CC#N + [H]", "enthalpy_of_homolysis_ev": 4.710}
{"bond": "C-H", "radicals_formed": "CC1CC1C=[C]C#N + [H]", "enthalpy_of_homolysis_ev": 4.674}